Calculated bond dissociation enthalpy by substituent (isolated molecules, 298.15 K, from a machine-learned potential, ±2 kJ/mol)

| substituent | molecule | product | bond dissociation enthalpy (kJ/mol) |
| --- | --- | --- | --- |
| dimethylamino | CN(C)c1cncc(S(C)(=O)=O)c1 | CN(C)c1[c]ncc(S(C)(=O)=O)c1 + [H] | 438.5 |
| carbamoyl | CS(=O)(=O)c1cncc(C(N)=O)c1 | CS(=O)(=O)c1cn[c]c(C(N)=O)c1 + [H] | 441.4 |
| tert-butyl | CC(C)(C)c1cncc(S(C)(=O)=O)c1 | CC(C)(C)c1[c]ncc(S(C)(=O)=O)c1 + [H] | 443.0 |
| acetamido | CC(=O)Nc1cncc(S(C)(=O)=O)c1 | CC(=O)Nc1[c]ncc(S(C)(=O)=O)c1 + [H] | 444.3 |
| hydroxy | CS(=O)(=O)c1cncc(O)c1 | CS(=O)(=O)c1cn[c]c(O)c1 + [H] | 445.8 |
| methoxy | COc1cncc(S(C)(=O)=O)c1 | COc1[c]ncc(S(C)(=O)=O)c1 + [H] | 446.1 |
| acetyl | CC(=O)c1cncc(S(C)(=O)=O)c1 | CC(=O)c1[c]ncc(S(C)(=O)=O)c1 + [H] | 446.5 |
| cyclopropyl | CS(=O)(=O)c1cncc(C2CC2)c1 | CS(=O)(=O)c1cn[c]c(C2CC2)c1 + [H] | 446.7 |
| amino | CS(=O)(=O)c1cncc(N)c1 | CS(=O)(=O)c1cn[c]c(N)c1 + [H] | 446.7 |
| vinyl | C=Cc1cncc(S(C)(=O)=O)c1 | C=Cc1[c]ncc(S(C)(=O)=O)c1 + [H] | 447.1 |
| hydroxymethyl | CS(=O)(=O)c1cncc(CO)c1 | CS(=O)(=O)c1cn[c]c(CO)c1 + [H] | 447.1 |
| isopropyl | CC(C)c1cncc(S(C)(=O)=O)c1 | CC(C)c1[c]ncc(S(C)(=O)=O)c1 + [H] | 447.6 |
| aminomethyl | CS(=O)(=O)c1cncc(CN)c1 | CS(=O)(=O)c1cn[c]c(CN)c1 + [H] | 447.8 |
| phenyl | CS(=O)(=O)c1cncc(-c2ccccc2)c1 | CS(=O)(=O)c1cn[c]c(-c2ccccc2)c1 + [H] | 447.9 |
| methylthio | CSc1cncc(S(C)(=O)=O)c1 | CSc1[c]ncc(S(C)(=O)=O)c1 + [H] | 448.3 |
| methyl | Cc1cncc(S(C)(=O)=O)c1 | Cc1[c]ncc(S(C)(=O)=O)c1 + [H] | 448.9 |
| ethyl | CCc1cncc(S(C)(=O)=O)c1 | CCc1[c]ncc(S(C)(=O)=O)c1 + [H] | 449.0 |
| benzyl | CS(=O)(=O)c1cncc(Cc2ccccc2)c1 | CS(=O)(=O)c1cn[c]c(Cc2ccccc2)c1 + [H] | 449.1 |
| mercapto | CS(=O)(=O)c1cncc(S)c1 | CS(=O)(=O)c1cn[c]c(S)c1 + [H] | 449.7 |
| formyl | CS(=O)(=O)c1cncc(C=O)c1 | CS(=O)(=O)c1cn[c]c(C=O)c1 + [H] | 451.3 |
| H | CS(=O)(=O)c1cccnc1 | CS(=O)(=O)c1cc[c]nc1 + [H] | 451.3 |
| acetoxy | CC(=O)Oc1cncc(S(C)(=O)=O)c1 | CC(=O)Oc1[c]ncc(S(C)(=O)=O)c1 + [H] | 454.0 |
| trifluoromethyl | CS(=O)(=O)c1cncc(C(F)(F)F)c1 | CS(=O)(=O)c1cn[c]c(C(F)(F)F)c1 + [H] | 454.2 |
| fluoro | CS(=O)(=O)c1cncc(F)c1 | CS(=O)(=O)c1cn[c]c(F)c1 + [H] | 454.9 |
| ethynyl | C#Cc1cncc(S(C)(=O)=O)c1 | C#Cc1[c]ncc(S(C)(=O)=O)c1 + [H] | 455.0 |
| methoxycarbonyl | COC(=O)c1cncc(S(C)(=O)=O)c1 | COC(=O)c1[c]ncc(S(C)(=O)=O)c1 + [H] | 455.1 |
| carboxy | CS(=O)(=O)c1cncc(C(=O)O)c1 | CS(=O)(=O)c1cn[c]c(C(=O)O)c1 + [H] | 455.5 |
| bromo | CS(=O)(=O)c1cncc(Br)c1 | CS(=O)(=O)c1cn[c]c(Br)c1 + [H] | 456.1 |
| chloro | CS(=O)(=O)c1cncc(Cl)c1 | CS(=O)(=O)c1cn[c]c(Cl)c1 + [H] | 456.3 |
| methylsulfonyl | CS(=O)(=O)c1cncc(S(C)(=O)=O)c1 | CS(=O)(=O)c1[c]ncc(S(C)(=O)=O)c1 + [H] | 456.4 |
| cyano | CS(=O)(=O)c1cncc(C#N)c1 | CS(=O)(=O)c1cn[c]c(C#N)c1 + [H] | 456.9 |
| nitro | CS(=O)(=O)c1cncc([N+](=O)[O-])c1 | CS(=O)(=O)c1cn[c]c([N+](=O)[O-])c1 + [H] | 459.8 |

| substituent | molecule | product | bond dissociation enthalpy (kJ/mol) |
| --- | --- | --- | --- |
| aminomethyl | COC(O)CCN | [CH2]OC(O)CCN + [H] | 398.4 |
| hydroxymethyl | COC(O)CCO | [CH2]OC(O)CCO + [H] | 405.2 |
| 4-aminophenyl | COC(O)Cc1ccc(N)cc1 | [CH2]OC(O)Cc1ccc(N)cc1 + [H] | 405.2 |
| dimethylamino | COC(O)CN(C)C | [CH2]OC(O)CN(C)C + [H] | 405.5 |
| cyclopropyl | COC(O)CC1CC1 | [CH2]OC(O)CC1CC1 + [H] | 405.5 |
| tert-butyl | COC(O)CC(C)(C)C | [CH2]OC(O)CC(C)(C)C + [H] | 405.5 |
| allyl | C=CCCC(O)OC | [CH2]OC(O)CCC=C + [H] | 405.6 |
| 4-methylphenyl | COC(O)Cc1ccc(C)cc1 | [CH2]OC(O)Cc1ccc(C)cc1 + [H] | 405.6 |
| 2-oxopropyl | COC(O)CCC(C)=O | [CH2]OC(O)CCC(C)=O + [H] | 405.8 |
| phenyl | COC(O)Cc1ccccc1 | [CH2]OC(O)Cc1ccccc1 + [H] | 405.9 |
| H | COC(C)O | [CH2]OC(C)O + [H] | 405.9 |
| 2-furyl | COC(O)Cc1ccco1 | [CH2]OC(O)Cc1ccco1 + [H] | 406.0 |
| methoxy | COCC(O)OC | [CH2]OC(O)COC + [H] | 406.2 |
| 2-thienyl | COC(O)Cc1cccs1 | [CH2]OC(O)Cc1cccs1 + [H] | 406.3 |
| 4-chlorophenyl | COC(O)Cc1ccc(Cl)cc1 | [CH2]OC(O)Cc1ccc(Cl)cc1 + [H] | 406.4 |
| ethynyl | C#CCC(O)OC | C#CCC(O)O[CH2] + [H] | 406.4 |
| methoxycarbonyl | COC(=O)CC(O)OC | [CH2]OC(O)CC(=O)OC + [H] | 406.6 |
| fluoromethyl | COC(O)CCF | [CH2]OC(O)CCF + [H] | 406.6 |
| ethyl | CCCC(O)OC | [CH2]OC(O)CCC + [H] | 406.6 |
| mercapto | COC(O)CS | [CH2]OC(O)CS + [H] | 406.7 |
| cyclobutyl | COC(O)CC1CCC1 | [CH2]OC(O)CC1CCC1 + [H] | 406.7 |
| 4-(trifluoromethyl)phenyl | COC(O)Cc1ccc(C(F)(F)F)cc1 | [CH2]OC(O)Cc1ccc(C(F)(F)F)cc1 + [H] | 406.8 |
| fluoro | COC(O)CF | [CH2]OC(O)CF + [H] | 406.9 |
| hydroxy | COC(O)CO | [CH2]OC(O)CO + [H] | 406.9 |
| methyl | CCC(O)OC | [CH2]OC(O)CC + [H] | 407.0 |
| 4-fluorophenyl | COC(O)Cc1ccc(F)cc1 | [CH2]OC(O)Cc1ccc(F)cc1 + [H] | 407.3 |
| 4-nitrophenyl | COC(O)Cc1ccc([N+](=O)[O-])cc1 | [CH2]OC(O)Cc1ccc([N+](=O)[O-])cc1 + [H] | 407.5 |
| trifluoromethoxy | COC(O)COC(F)(F)F | [CH2]OC(O)COC(F)(F)F + [H] | 407.7 |
| cyanomethyl | COC(O)CCC#N | [CH2]OC(O)CCC#N + [H] | 408.1 |
| 4-cyanophenyl | COC(O)Cc1ccc(C#N)cc1 | [CH2]OC(O)Cc1ccc(C#N)cc1 + [H] | 408.3 |
| benzyl | COC(O)CCc1ccccc1 | [CH2]OC(O)CCc1ccccc1 + [H] | 408.4 |
| cyano | COC(O)CC#N | [CH2]OC(O)CC#N + [H] | 408.9 |
| methylsulfonyl | COC(O)CS(C)(=O)=O | [CH2]OC(O)CS(C)(=O)=O + [H] | 409.0 |
| dihydroxyboryl | COC(O)CB(O)O | [CH2]OC(O)CB(O)O + [H] | 409.3 |
| phenoxy | COC(O)COc1ccccc1 | [CH2]OC(O)COc1ccccc1 + [H] | 409.5 |
| 4-pyridyl | COC(O)Cc1ccncc1 | [CH2]OC(O)Cc1ccncc1 + [H] | 410.9 |
| isopropyl | COC(O)CC(C)C | [CH2]OC(O)CC(C)C + [H] | 411.1 |
| 2-hydroxyethyl | COC(O)CCCO | [CH2]OC(O)CCCO + [H] | 411.9 |
| propynyl | CC#CCC(O)OC | [CH2]OC(O)CC#CC + [H] | 411.9 |
| carboxy | COC(O)CC(=O)O | [CH2]OC(O)CC(=O)O + [H] | 414.6 |

| substituent | molecule | product | bond dissociation enthalpy (kJ/mol) |
| --- | --- | --- | --- |
| benzyl | CS(=O)(=O)COC(=O)C(N)Cc1ccccc1 | CS(=O)(=O)COC(=O)C([NH])Cc1ccccc1 + [H] | 417.5 |
| tert-butyl | CC(C)(C)C(N)C(=O)OCS(C)(=O)=O | CC(C)(C)C([NH])C(=O)OCS(C)(=O)=O + [H] | 420.6 |
| aminomethyl | CS(=O)(=O)COC(=O)C(N)CN | CS(=O)(=O)COC(=O)C([NH])CN + [H] | 421.4 |
| phenyl | CS(=O)(=O)COC(=O)C(N)c1ccccc1 | CS(=O)(=O)COC(=O)C([NH])c1ccccc1 + [H] | 423.7 |
| H | CS(=O)(=O)COC(=O)CN | CS(=O)(=O)COC(=O)C[NH] + [H] | 423.7 |
| ethyl | CCC(N)C(=O)OCS(C)(=O)=O | CCC([NH])C(=O)OCS(C)(=O)=O + [H] | 423.8 |
| mercapto | CS(=O)(=O)COC(=O)C(N)S | CS(=O)(=O)COC(=O)C([NH])S + [H] | 423.9 |
| isopropyl | CC(C)C(N)C(=O)OCS(C)(=O)=O | CC(C)C([NH])C(=O)OCS(C)(=O)=O + [H] | 424.4 |
| acetyl | CC(=O)C(N)C(=O)OCS(C)(=O)=O | CC(=O)C([NH])C(=O)OCS(C)(=O)=O + [H] | 424.9 |
| methylthio | CSC(N)C(=O)OCS(C)(=O)=O | CSC([NH])C(=O)OCS(C)(=O)=O + [H] | 425.8 |
| methyl | CC(N)C(=O)OCS(C)(=O)=O | CC([NH])C(=O)OCS(C)(=O)=O + [H] | 426.3 |
| dimethylamino | CN(C)C(N)C(=O)OCS(C)(=O)=O | CN(C)C([NH])C(=O)OCS(C)(=O)=O + [H] | 429.1 |
| methoxycarbonyl | COC(=O)C(N)C(=O)OCS(C)(=O)=O | COC(=O)C([NH])C(=O)OCS(C)(=O)=O + [H] | 429.1 |
| vinyl | C=CC(N)C(=O)OCS(C)(=O)=O | C=CC([NH])C(=O)OCS(C)(=O)=O + [H] | 429.2 |
| carbamoyl | CS(=O)(=O)COC(=O)C(N)C(N)=O | CS(=O)(=O)COC(=O)C([NH])C(N)=O + [H] | 429.3 |
| hydroxymethyl | CS(=O)(=O)COC(=O)C(N)CO | CS(=O)(=O)COC(=O)C([NH])CO + [H] | 430.0 |
| cyclopropyl | CS(=O)(=O)COC(=O)C(N)C1CC1 | CS(=O)(=O)COC(=O)C([NH])C1CC1 + [H] | 430.6 |
| formyl | CS(=O)(=O)COC(=O)C(N)C=O | CS(=O)(=O)COC(=O)C([NH])C=O + [H] | 431.4 |
| amino | CS(=O)(=O)COC(=O)C(N)N | CS(=O)(=O)COC(=O)C([NH])N + [H] | 432.0 |
| acetamido | CC(=O)NC(N)C(=O)OCS(C)(=O)=O | CC(=O)NC([NH])C(=O)OCS(C)(=O)=O + [H] | 432.8 |
| cyano | CS(=O)(=O)COC(=O)C(N)C#N | CS(=O)(=O)COC(=O)C([NH])C#N + [H] | 433.3 |
| hydroxy | CS(=O)(=O)COC(=O)C(N)O | CS(=O)(=O)COC(=O)C([NH])O + [H] | 433.9 |
| methylsulfonyl | CS(=O)(=O)COC(=O)C(N)S(C)(=O)=O | CS(=O)(=O)COC(=O)C([NH])S(C)(=O)=O + [H] | 435.3 |
| trifluoromethyl | CS(=O)(=O)COC(=O)C(N)C(F)(F)F | CS(=O)(=O)COC(=O)C([NH])C(F)(F)F + [H] | 435.5 |
| carboxy | CS(=O)(=O)COC(=O)C(N)C(=O)O | CS(=O)(=O)COC(=O)C([NH])C(=O)O + [H] | 435.7 |
| ethynyl | C#CC(N)C(=O)OCS(C)(=O)=O | C#CC([NH])C(=O)OCS(C)(=O)=O + [H] | 436.6 |
| acetoxy | CC(=O)OC(N)C(=O)OCS(C)(=O)=O | CC(=O)OC([NH])C(=O)OCS(C)(=O)=O + [H] | 438.8 |
| nitro | CS(=O)(=O)COC(=O)C(N)[N+](=O)[O-] | CS(=O)(=O)COC(=O)C([NH])[N+](=O)[O-] + [H] | 442.2 |
| methoxy | COC(N)C(=O)OCS(C)(=O)=O | COC([NH])C(=O)OCS(C)(=O)=O + [H] | 442.4 |
| fluoro | CS(=O)(=O)COC(=O)C(N)F | CS(=O)(=O)COC(=O)C([NH])F + [H] | 447.3 |
| chloro | CS(=O)(=O)COC(=O)C(N)Cl | CS(=O)(=O)COC(=O)C([NH])Cl + [H] | 448.7 |
| bromo | CS(=O)(=O)COC(=O)C(N)Br | CS(=O)(=O)COC(=O)C([NH])Br + [H] | 448.7 |